Effects of one substituent, calculated (gas phase, 298.15 K, from a machine-learned potential, ±3 kJ/mol)

Bond dissociation enthalpy

substituent,molecule,product,bond dissociation enthalpy (kJ/mol)
methyl,Cc1cc2ccc(-c3ccccc3)cc2o1,Cc1[c]c2ccc(-c3ccccc3)cc2o1 + [H],502.3
H,c1ccc(-c2ccc3ccoc3c2)cc1,[c]1coc2cc(-c3ccccc3)ccc12 + [H],502.7
hydroxymethyl,OCc1cc2ccc(-c3ccccc3)cc2o1,OCc1[c]c2ccc(-c3ccccc3)cc2o1 + [H],503.0
cyclopropyl,c1ccc(-c2ccc3cc(C4CC4)oc3c2)cc1,[c]1c(C2CC2)oc2cc(-c3ccccc3)ccc12 + [H],503.1
amino,Nc1cc2ccc(-c3ccccc3)cc2o1,Nc1[c]c2ccc(-c3ccccc3)cc2o1 + [H],505.8
carboxy,O=C(O)c1cc2ccc(-c3ccccc3)cc2o1,O=C(O)c1[c]c2ccc(-c3ccccc3)cc2o1 + [H],506.0
methoxy,COc1cc2ccc(-c3ccccc3)cc2o1,COc1[c]c2ccc(-c3ccccc3)cc2o1 + [H],506.1
cyano,N#Cc1cc2ccc(-c3ccccc3)cc2o1,N#Cc1[c]c2ccc(-c3ccccc3)cc2o1 + [H],506.5
chloro,Clc1cc2ccc(-c3ccccc3)cc2o1,Clc1[c]c2ccc(-c3ccccc3)cc2o1 + [H],507.7
carbamoyl,NC(=O)c1cc2ccc(-c3ccccc3)cc2o1,NC(=O)c1[c]c2ccc(-c3ccccc3)cc2o1 + [H],508.4
hydroxy,Oc1cc2ccc(-c3ccccc3)cc2o1,Oc1[c]c2ccc(-c3ccccc3)cc2o1 + [H],509.8
fluoro,Fc1cc2ccc(-c3ccccc3)cc2o1,Fc1[c]c2ccc(-c3ccccc3)cc2o1 + [H],510.7

Hydration of the carbonyl group with O

substituent,molecule,product,reaction enthalpy (kJ/mol)
amino,CC(C)CC(N)CC=O,CC(C)CC(N)CC(O)O,-42.0
nitro,CC(C)CC(CC=O)[N+](=O)[O-],CC(C)CC(CC(O)O)[N+](=O)[O-],-36.7
4-fluorophenyl,CC(C)CC(CC=O)c1ccc(F)cc1,CC(C)CC(CC(O)O)c1ccc(F)cc1,-29.3
benzyl,CC(C)CC(CC=O)Cc1ccccc1,CC(C)CC(Cc1ccccc1)CC(O)O,-28.8
H,CC(C)CCCC=O,CC(C)CCCC(O)O,-28.7
methyl,CC(C)CC(C)CC=O,CC(C)CC(C)CC(O)O,-28.2

Hydrolysis of the C(=O)-N bond with O

substituent,molecule,product,reaction enthalpy (kJ/mol)
2-hydroxyethyl,NC(CCO)C(=O)NCOc1ccccc1,NC(CCO)C(=O)O + NCOc1ccccc1,20.8
H,NCC(=O)NCOc1ccccc1,NCC(=O)O + NCOc1ccccc1,23.5
cyclopropyl,NC(C(=O)NCOc1ccccc1)C1CC1,NC(C(=O)O)C1CC1 + NCOc1ccccc1,23.8
methoxycarbonyl,COC(=O)C(N)C(=O)NCOc1ccccc1,COC(=O)C(N)C(=O)O + NCOc1ccccc1,27.9
cyanomethyl,N#CCC(N)C(=O)NCOc1ccccc1,N#CCC(N)C(=O)O + NCOc1ccccc1,30.0
2-thienyl,NC(C(=O)NCOc1ccccc1)c1cccs1,NC(C(=O)O)c1cccs1 + NCOc1ccccc1,31.8
trimethylsilyl,C[Si](C)(C)C(N)C(=O)NCOc1ccccc1,C[Si](C)(C)C(N)C(=O)O + NCOc1ccccc1,31.9